# Geometry and vibrations, calculated (isolated molecules, Å, at the energy minimum)

## Nc1ccc(-c2cc(CCO)on2)cc1, C11H12N2O2

27
Nc1ccc(-c2cc(CCO)on2)cc1
H -2.7028 -0.4321 0.1680
C 1.9283 3.7567 -2.0518
C -0.1425 0.3979 0.1280
C 1.1169 2.1430 -0.3196
H 1.9220 2.9315 -2.7709
C -2.4835 -2.4764 0.7587
N -0.9777 1.3804 -0.1169
C -2.0113 -1.2162 0.4405
O -0.1839 2.4944 -0.3999
H 3.1063 2.7650 -0.5444
C 2.1113 3.1991 -0.6408
H -1.4695 -5.3498 1.9447
N -2.0732 -4.7836 1.3735
C -0.2316 -3.2272 1.1365
H 2.0278 4.0196 0.0733
H 2.1132 0.2645 0.1418
H 0.0129 4.0255 -1.9141
H 1.3011 -1.7749 0.8462
H 2.7675 4.4063 -2.2915
C -0.6415 -0.9374 0.4646
C 1.2121 0.8341 0.0099
C 0.2364 -1.9611 0.8163
C -1.5994 -3.5010 1.1133
O 0.7708 4.5539 -2.1791
H -3.0293 -4.8242 1.6832
H 0.4661 -4.0104 1.4024
H -3.5464 -2.6774 0.7281

Frequencies (harmonic, cm-1): 6, 27, 71, 87, 131, 146, 214, 259, 300, 305, 337, 373, 400, 413, 428, 455, 497, 519, 583, 607, 649, 667, 690, 717, 743, 804, 827, 838, 851, 866, 930, 954, 961, 965, 984, 1017, 1033, 1069, 1080, 1097, 1103, 1148, 1197, 1203, 1208, 1221, 1313, 1316, 1329, 1358, 1364, 1393, 1436, 1440, 1468, 1479, 1512, 1520, 1580, 1629, 1657, 1660, 1676, 3014, 3056, 3108, 3111, 3175, 3177, 3196, 3209, 3278, 3574, 3679, 3814
Zero-point energy: 136.5 kcal/mol
Entropy at 298.15 K (vibrations below 60 cm^-1 counted as 60): 481.1 J/(mol K)
Rotational constants (GHz): 2.453, 0.231, 0.216

## Nc1ccc(-c2cc([N+](=O)[O-])on2)cc1, C9H7N3O3

22
Nc1ccc(-c2cc([N+](=O)[O-])on2)cc1
C 0.1278 -0.0250 -0.2681
C 0.6886 -0.0997 -1.5466
C -0.1120 -0.2848 -2.6580
C -1.5007 -0.4031 -2.5264
H -0.4107 0.4656 2.6890
O 3.1958 0.8310 4.6312
H 0.3354 -0.3344 -3.6420
H -1.8536 -0.9094 -4.4625
H -3.1341 -0.4145 -1.1309
H -3.2103 -0.9367 -3.4883
N -2.3061 -0.5282 -3.6497
N 2.0293 0.7508 4.2915
C -2.0623 -0.3283 -1.2502
C 0.9735 0.1700 0.9089
H -1.7160 -0.0956 0.8385
C 1.7514 0.5079 2.8977
N 2.2882 0.1588 0.8060
O 2.7933 0.3783 2.0850
C 0.5696 0.3931 2.2594
O 1.0488 0.8571 5.0153
H 1.7594 -0.0103 -1.6610
C -1.2554 -0.1427 -0.1387

Frequencies (harmonic, cm-1): 14, 50, 76, 89, 149, 215, 250, 263, 315, 363, 386, 412, 442, 469, 514, 555, 566, 595, 639, 649, 686, 741, 760, 827, 829, 837, 840, 852, 946, 956, 959, 984, 1016, 1033, 1066, 1092, 1150, 1181, 1204, 1310, 1320, 1329, 1361, 1386, 1432, 1480, 1490, 1580, 1601, 1626, 1652, 1658, 1676, 3178, 3179, 3195, 3208, 3300, 3579, 3686
Zero-point energy: 98.9 kcal/mol
Entropy at 298.15 K (vibrations below 60 cm^-1 counted as 60): 461.5 J/(mol K)
Rotational constants (GHz): 2.411, 0.249, 0.226

## Nc1ccno1, C3H4N2O

10
Nc1ccno1
C -1.1239 1.2308 0.3001
N 1.1080 -1.4571 -0.2393
O -0.9273 -0.5857 -0.8333
H 1.0287 -1.9765 -1.0978
H 0.8892 1.0836 1.2968
H -1.5866 2.1324 0.6657
C 0.1480 0.6989 0.6232
N -1.7857 0.4996 -0.5560
H 2.0544 -1.1877 -0.0348
C 0.1952 -0.4382 -0.1246

Frequencies (harmonic, cm-1): 246, 283, 391, 590, 626, 695, 716, 747, 896, 911, 928, 1020, 1051, 1102, 1231, 1331, 1423, 1547, 1633, 1681, 3249, 3292, 3580, 3688
Zero-point energy: 47.0 kcal/mol
Entropy at 298.15 K (vibrations below 60 cm^-1 counted as 60): 299.4 J/(mol K)
Rotational constants (GHz): 9.513, 3.753, 2.698

## O=C(O)Cc1cc(-c2ccc(F)cc2)on1, C11H8FNO3

24
O=C(O)Cc1cc(-c2ccc(F)cc2)on1
C 0.7764 2.6896 -0.3713
H -3.0644 -2.5548 -0.0240
N -1.8357 -0.2936 -1.6485
C 1.5170 1.1382 1.3198
C -0.5689 -0.8257 0.1460
C -0.2564 0.4366 -0.2528
C 1.6748 3.6377 0.0995
O -2.1758 -4.8256 -1.1437
C 2.4764 3.3129 1.1783
O -0.3636 -3.7965 -0.3214
H -0.1423 -1.4030 0.9441
H 1.4613 0.1675 1.7915
C 0.6887 1.4344 0.2345
C 2.4170 2.0775 1.7999
O -1.0046 0.7714 -1.3224
H -1.5900 -5.5829 -1.0186
F 3.3441 4.2257 1.6392
C -2.3424 -2.5033 -0.8425
C -1.4896 -3.7409 -0.7371
H 1.7579 4.6130 -0.3558
H 0.1398 2.9218 -1.2121
H 3.0647 1.8664 2.6372
H -2.9147 -2.5350 -1.7669
C -1.5699 -1.2313 -0.7730

Frequencies (harmonic, cm-1): 19, 26, 47, 59, 86, 130, 187, 262, 299, 310, 389, 397, 407, 417, 479, 515, 521, 605, 625, 642, 659, 669, 689, 734, 789, 814, 831, 834, 859, 901, 955, 963, 966, 967, 982, 1030, 1034, 1074, 1116, 1160, 1179, 1208, 1227, 1271, 1295, 1306, 1323, 1338, 1411, 1442, 1456, 1479, 1515, 1560, 1629, 1650, 1668, 1822, 3053, 3127, 3197, 3209, 3220, 3222, 3290, 3772
Zero-point energy: 109.1 kcal/mol
Entropy at 298.15 K (vibrations below 60 cm^-1 counted as 60): 488.6 J/(mol K)
Rotational constants (GHz): 1.733, 0.203, 0.184

## O=C(O)Cc1cc(-c2ccco2)no1, C9H7NO4

21
O=C(O)Cc1cc(-c2ccco2)no1
O 2.5984 2.5681 -0.0068
C -3.0775 -0.7701 -1.0458
N -1.2238 0.8464 0.7566
H 4.4130 3.1782 1.2392
H -3.7245 -0.0270 -0.6161
C -3.4103 -1.8075 -1.9691
C -1.7464 -0.8980 -0.8016
O -1.2293 -1.9416 -1.5087
H 2.9303 0.0445 1.6762
C 0.5764 -0.4155 0.2054
C 0.9569 0.5397 1.0843
H -2.0125 -3.3242 -2.8298
C -0.8147 -0.1706 0.0335
O -0.0963 1.3010 1.4277
H -4.3742 -2.0221 -2.3936
O 4.0154 2.4475 1.7292
H 2.1131 1.1523 2.7593
H 1.1772 -1.1740 -0.2605
C -2.2587 -2.4809 -2.2125
C 2.2521 0.8962 1.7096
C 2.9355 2.0576 1.0234

Frequencies (harmonic, cm-1): 30, 33, 40, 75, 116, 124, 259, 290, 315, 379, 434, 474, 519, 604, 609, 643, 654, 666, 716, 752, 796, 823, 837, 889, 890, 899, 905, 921, 978, 992, 1024, 1032, 1092, 1115, 1160, 1181, 1197, 1222, 1263, 1303, 1336, 1408, 1414, 1430, 1453, 1515, 1550, 1657, 1665, 1834, 3077, 3126, 3264, 3276, 3286, 3295, 3772
Zero-point energy: 95.2 kcal/mol
Entropy at 298.15 K (vibrations below 60 cm^-1 counted as 60): 457.7 J/(mol K)
Rotational constants (GHz): 2.443, 0.292, 0.280